## Computed enthalpies of homolysis (isolated molecules, 298.15 K, ±0.5 kcal/mol)

### O=C(O)CC(F)S

bond: radicals formed | enthalpy of homolysis (kcal/mol)
C-S: O=C(O)C[CH]F + [SH] | 75.2
C-C: [CH2]C(=O)O + F[CH]S | 83.5
S-H: O=C(O)CC(F)[S] + [H] | 87.9
C-C: O=[C]O + [CH2]C(F)S | 91.3
C-H: O=C(O)[CH]C(F)S + [H] | 95.1
C-H: O=C(O)C[C](F)S + [H] | 96.5
C-F: O=C(O)C[CH]S + [F] | 107.1
C-O: O=[C]CC(F)S + [OH] | 109.9
O-H: [O]C(=O)CC(F)S + [H] | 110.9

### O=CC(F)CC(F)(F)F

C-C: [CH]=O + F[CH]CC(F)(F)F | 81.1
C-C: O=C[CH]F + [CH2]C(F)(F)F | 82.2
C-H: O=C[C](F)CC(F)(F)F + [H] | 87.8
C-H: O=[C]C(F)CC(F)(F)F + [H] | 91.0
C-C: [CH2]C(F)C=O + F[C](F)F | 99.2
C-F: O=C[CH]CC(F)(F)F + [F] | 101.1
C-H: O=CC(F)[CH]C(F)(F)F + [H] | 104.5
C-F: O=CC(F)C[C](F)F + [F] | 126.9